Calculated reaction enthalpies from bond strengths (gas phase, 298.15 K, bond dissociation enthalpies in kJ/mol, from a machine-learned potential, ±2 kJ/mol):

CC(=O)NCS(=O)(=O)NCC#N + hydrogen, [H][H] -> acetaldehyde, CC=O + N#CCNS(=O)(=O)CN; broken C-N in CC(=O)NCS(=O)(=O)NCC#N 418.2, H-H in hydrogen, [H][H] 435.4; formed C-H in acetaldehyde, CC=O 372.9, N-H in N#CCNS(=O)(=O)CN 435.3; ΔH 853.6 - 808.2 = 45.4 kJ/mol